# Enthalpies of homolysis, calculated (isolated molecules, 298.15 K, some bonds left out, machine-learned potential, ±0.4 kcal/mol)

## CC(Oc1ccccc1)O[N+](=O)[O-]

bond: radicals formed; enthalpy of homolysis (kcal/mol)
C-H: CC(Oc1cc[c]cc1)O[N+](=O)[O-] + [H]; 113.8
C-H: CC(Oc1c[c]ccc1)O[N+](=O)[O-] + [H]; 112.9
C-H: CC(Oc1[c]cccc1)O[N+](=O)[O-] + [H]; 112.1
C-H: [CH2]C(Oc1ccccc1)O[N+](=O)[O-] + [H]; 103.8
C-O: CC([O])O[N+](=O)[O-] + [c]1ccccc1; 99.4
C-O: C[CH]Oc1ccccc1 + [O][N+](=O)[O-]; 82.8
N-O: CC([O])Oc1ccccc1 + O=[N+][O-]; 37.8

## NCNC(=O)NCO

O-H: NCNC(=O)NC[O] + [H]; 108.1
N-H: NCNC(=O)[N]CO + [H]; 104.5
N-H: NC[N]C(=O)NCO + [H]; 103.9
N-H: [NH]CNC(=O)NCO + [H]; 102.4
C-N: [NH]CN + O=[C]NCO; 96.8
C-N: NCN[C]=O + [NH]CO; 96.3
C-H: NCNC(=O)N[CH]O + [H]; 94.4
C-O: [CH2]NC(=O)NCN + [OH]; 94.3
C-N: [NH]C(=O)NCN + [CH2]O; 93.8
C-H: N[CH]NC(=O)NCO + [H]; 92.7
C-N: [CH2]N + [NH]C(=O)NCO; 88.6
C-N: [NH2] + [CH2]NC(=O)NCO; 83.3

## COC(O)CCF

C-F: [CH2]CC(O)OC + [F]; 113.5
O-H: COC([O])CCF + [H]; 106.4
C-H: COC(O)[CH]CF + [H]; 102.1
C-H: COC(O)C[CH]F + [H]; 100.6
C-O: CO[CH]CCF + [OH]; 99.8
C-H: CO[C](O)CCF + [H]; 97.4
C-H: [CH2]OC(O)CCF + [H]; 97.2
C-C: [CH2]C(O)OC + [CH2]F; 94.1
C-C: CO[CH]O + [CH2]CF; 91.0
C-O: C[O] + O[CH]CCF; 90.3
C-O: [CH3] + [O]C(O)CCF; 84.3

## OCCOCCl

O-H: [O]CCOCCl + [H]; 107.1
C-H: OC[CH]OCCl + [H]; 97.9
C-H: OCCO[CH]Cl + [H]; 96.9
C-O: [OH] + [CH2]COCCl; 95.9
C-H: O[CH]COCCl + [H]; 95.2
C-O: [CH2]CO + [O]CCl; 87.5
C-C: [CH2]O + [CH2]OCCl; 86.8
C-O: [O]CCO + [CH2]Cl; 86.7
C-Cl: [CH2]OCCO + [Cl]; 83.4